**Vibrations (computed, isolated molecules, harmonic)**

**CN/C(=N\O)c1nnc[nH]1, C4H7N5O**

Frequencies (harmonic, cm-1): 35, 70, 132, 157, 189, 242, 297, 344, 349, 428, 464, 571, 603, 653, 687, 748, 757, 852, 948, 975, 1022, 1042, 1087, 1104, 1161, 1203, 1217, 1321, 1343, 1427, 1448, 1483, 1497, 1498, 1525, 1531, 1616, 1700, 3053, 3130, 3168, 3281, 3643, 3658, 3865
Zero-point energy: 344.0 kJ/mol
Entropy at 298.15 K (vibrations below 60 cm^-1 counted as 60): 405.7 J/(mol K)
Rotational constants (GHz): 2.373, 1.044, 0.729

**O=C(O)[C@H]1C[C@H]([N+](=O)[O-])S[C@H](O)S1, C5H7NO5S2**

Frequencies (harmonic, cm-1): 41, 65, 77, 106, 164, 175, 233, 247, 308, 311, 328, 372, 434, 454, 471, 515, 555, 576, 597, 648, 668, 699, 725, 768, 818, 843, 855, 890, 976, 1044, 1103, 1108, 1174, 1194, 1222, 1234, 1269, 1285, 1293, 1316, 1373, 1387, 1394, 1445, 1487, 1613, 1807, 3059, 3084, 3104, 3117, 3140, 3739, 3761
Zero-point energy: 362.9 kJ/mol
Entropy at 298.15 K (vibrations below 60 cm^-1 counted as 60): 462.7 J/(mol K)
Rotational constants (GHz): 0.971, 0.574, 0.482

**CNCc1cccnc1C, C8H12N2**

Frequencies (harmonic, cm-1): 68, 98, 111, 124, 188, 244, 299, 311, 342, 419, 458, 525, 574, 630, 745, 763, 794, 819, 883, 961, 978, 986, 995, 997, 1066, 1087, 1127, 1145, 1158, 1187, 1209, 1260, 1264, 1300, 1305, 1388, 1405, 1459, 1477, 1483, 1488, 1493, 1501, 1505, 1518, 1526, 1621, 1642, 2954, 2972, 3038, 3055, 3075, 3110, 3126, 3158, 3170, 3174, 3209, 3522
Zero-point energy: 499.4 kJ/mol
Entropy at 298.15 K (vibrations below 60 cm^-1 counted as 60): 408.8 J/(mol K)
Rotational constants (GHz): 2.594, 0.890, 0.706

**C#C/C=C/N(C)CC(=C)C, C9H13N**

Frequencies (harmonic, cm-1): 43, 59, 110, 130, 132, 194, 214, 239, 288, 321, 350, 404, 429, 472, 503, 527, 553, 612, 662, 726, 783, 831, 893, 923, 960, 968, 992, 1043, 1056, 1072, 1105, 1148, 1227, 1245, 1319, 1323, 1365, 1373, 1418, 1424, 1454, 1462, 1482, 1490, 1493, 1501, 1521, 1678, 1706, 2150, 2993, 3029, 3036, 3084, 3088, 3090, 3130, 3137, 3140, 3177, 3195, 3229, 3465
Zero-point energy: 515.4 kJ/mol
Entropy at 298.15 K (vibrations below 60 cm^-1 counted as 60): 442.6 J/(mol K)
Rotational constants (GHz): 2.772, 0.647, 0.579

**C#C/C=C\N(C)CC(=C)C, C9H13N**

Frequencies (harmonic, cm-1): 35, 53, 82, 120, 150, 184, 197, 264, 280, 340, 354, 399, 423, 460, 537, 555, 578, 652, 703, 718, 793, 830, 834, 923, 951, 957, 976, 993, 1054, 1073, 1096, 1147, 1206, 1262, 1298, 1322, 1366, 1417, 1431, 1450, 1456, 1473, 1484, 1490, 1494, 1501, 1518, 1675, 1706, 2140, 3017, 3028, 3034, 3085, 3089, 3100, 3130, 3140, 3159, 3168, 3191, 3229, 3463
Zero-point energy: 515.8 kJ/mol
Entropy at 298.15 K (vibrations below 60 cm^-1 counted as 60): 443.2 J/(mol K)
Rotational constants (GHz): 2.572, 0.709, 0.693